Calculated positions (Å) and forces (eV/Å, ±0.009), one bond to hydrogen stretched or pressed. Atoms in the order of the SMILES, hydrogens last

molecule,bond,relaxed length (Å),length (Å),"force on H, away from its neighbour (eV/Å)",energy above the relaxed shape (eV)
Nc1ccc(NC(=S)NC=O)cc1,C4–H17,1.08,1.30,-4.14,0.55
C=CCC[C@H](C=O)c1ccccc1,C4–H19,1.10,1.01,3.66,0.15

**Nc1ccc(NC(=S)NC=O)cc1**

atom,x (Å),y (Å),z (Å),Fx (eV/Å),Fy (eV/Å),Fz (eV/Å)
N1,3.34,2.23,1.38,-0.02,-0.02,-0.02
C2,2.26,1.48,0.89,-0.01,0.01,-0.04
C3,1.73,0.43,1.64,-0.05,-0.19,0.18
C4,0.63,-0.27,1.18,-1.31,-2.74,2.04
C5,0.02,0.07,-0.03,-0.17,-0.24,0.09
N6,-1.11,-0.71,-0.37,-0.03,0.01,-0.05
C7,-1.87,-0.73,-1.47,0.01,0.01,0.02
S8,-1.78,0.18,-2.85,0.00,0.01,-0.01
N9,-2.92,-1.67,-1.39,0.00,0.00,0.00
C10,-3.23,-2.55,-0.40,-0.01,-0.01,0.00
O11,-2.62,-2.68,0.65,-0.01,0.00,0.00
C12,0.54,1.12,-0.78,0.04,0.01,0.04
C13,1.65,1.81,-0.32,0.01,0.02,-0.01
H14,3.93,1.73,2.02,0.02,0.00,0.01
H15,3.87,2.69,0.67,-0.01,0.00,0.01
H16,2.18,0.16,2.58,0.00,0.02,-0.02
H17,0.15,-1.25,1.89,1.50,3.12,-2.27
H18,-1.39,-1.39,0.33,0.03,0.00,0.03
H19,-3.50,-1.67,-2.22,0.00,0.00,0.00
H20,-4.11,-3.16,-0.65,0.01,0.01,0.00
H21,0.09,1.39,-1.72,0.00,-0.01,0.01
H22,2.04,2.63,-0.91,-0.01,0.00,0.01

**C=CCC[C@H](C=O)c1ccccc1**

atom,x (Å),y (Å),z (Å),Fx (eV/Å),Fy (eV/Å),Fz (eV/Å)
C1,3.92,-0.44,0.26,-0.03,0.03,0.03
C2,2.93,-0.54,1.14,0.01,-0.02,-0.01
C3,2.09,0.60,1.61,0.03,0.09,-0.02
C4,0.60,0.40,1.29,1.05,2.98,-1.37
C5,0.31,0.37,-0.20,0.02,0.08,-0.03
C6,0.49,1.72,-0.86,0.02,0.03,0.01
O7,0.65,2.76,-0.27,-0.01,-0.04,-0.02
C8,-1.09,-0.11,-0.51,0.03,-0.03,0.00
C9,-2.19,0.66,-0.13,-0.04,0.02,0.00
C10,-3.49,0.22,-0.39,0.01,-0.02,-0.01
C11,-3.70,-0.99,-1.04,-0.03,0.02,0.01
C12,-2.61,-1.77,-1.42,0.03,-0.03,-0.01
C13,-1.31,-1.32,-1.16,-0.03,0.02,0.01
H14,4.19,0.51,-0.17,0.00,-0.01,0.00
H15,4.49,-1.31,-0.05,0.02,-0.02,-0.01
H16,2.69,-1.52,1.55,0.01,0.00,0.00
H17,2.44,1.53,1.17,0.01,-0.01,0.01
H18,2.19,0.70,2.70,0.00,-0.01,-0.01
H19,0.28,-0.46,1.70,-1.15,-3.15,1.47
H20,0.02,1.21,1.75,0.04,0.06,-0.04
H21,1.01,-0.31,-0.70,-0.01,0.00,0.00
H22,0.42,1.71,-1.96,0.00,0.01,-0.01
H23,-2.04,1.61,0.37,0.01,0.00,0.00
H24,-4.33,0.82,-0.09,0.00,0.01,0.01
H25,-4.70,-1.34,-1.24,0.01,0.00,0.00
H26,-2.76,-2.71,-1.93,0.00,0.00,0.00
H27,-0.46,-1.93,-1.46,0.02,-0.01,-0.01